Bond lengths and angles, computed (gas phase, atoms numbered as in the SMILES, hydrogens last):

**C=Cn1nnnc1[C@H](C)[C@](NC)(NC(=O)c1nnns1)[C@H](C)N**

bond: length (Å)
- C1=C2: 1.328
- C2-N3: 1.414
- N3:N4: 1.355
- N4:N5: 1.283
- N5:N6: 1.355
- N6:C7: 1.318
- C7-C8: 1.498
- C8-C9: 1.531
- C8-C10: 1.552
- C10-N11: 1.456
- N11-C12: 1.460
- C10-N13: 1.477
- N13-C14: 1.343
- C14=O15: 1.222
- C14-C16: 1.498
- C16:N17: 1.308
- N17:N18: 1.356
- N18:N19: 1.282
- N19:S20: 1.673
- C10-C21: 1.555
- C21-C22: 1.521
- C21-N23: 1.465
- C7:N3: 1.354
- S20:C16: 1.688

angle: value (degrees)
- C1-C2-N3: 122.7
- C2-N3-N4: 119.9
- C2-N3-C7: 132.3
- N4-N3-C7: 107.9
- N3-N4-N5: 106.8
- N4-N5-N6: 111.0
- N5-N6-C7: 106.5
- N6-C7-C8: 122.2
- N6-C7-N3: 107.9
- C8-C7-N3: 129.9
- C7-C8-C9: 113.2
- C7-C8-C10: 111.9
- C9-C8-C10: 113.4
- C8-C10-N11: 109.9

**C=Cn1nnnc1[C@H](C)[C@@](NC)(NC(=O)c1nnns1)[C@H](C)N**

bond: length (Å)
- C1=C2: 1.328
- C2-N3: 1.411
- N3:N4: 1.353
- N4:N5: 1.286
- N5:N6: 1.359
- N6:C7: 1.316
- C7-C8: 1.492
- C8-C9: 1.530
- C8-C10: 1.555
- C10-N11: 1.468
- N11-C12: 1.464
- C10-N13: 1.466
- N13-C14: 1.341
- C14=O15: 1.224
- C14-C16: 1.494
- C16:N17: 1.308
- N17:N18: 1.354
- N18:N19: 1.282
- N19:S20: 1.673
- C10-C21: 1.559
- C21-C22: 1.521
- C21-N23: 1.458
- C7:N3: 1.348
- S20:C16: 1.690

angle: value (degrees)
- C1-C2-N3: 122.8
- C2-N3-N4: 122.1
- C2-N3-C7: 129.8
- N4-N3-C7: 108.1
- N3-N4-N5: 106.6
- N4-N5-N6: 111.0
- N5-N6-C7: 106.2
- N6-C7-C8: 124.6
- N6-C7-N3: 108.2
- C8-C7-N3: 127.1
- C7-C8-C9: 108.9
- C7-C8-C10: 109.9
- C9-C8-C10: 116.0
- C8-C10-N11: 108.2